Computed positions (Å), relaxed positions (Å), forces (eV/Å, ±0.009) and work on the way back, half of force times distance (eV), distorted molecules. Atoms in the order of the SMILES, hydrogens last

CC/C=N/C(=O)Cc1cccs1

| atom | x (Å) | y (Å) | z (Å) | x0 (Å) | y0 (Å) | z0 (Å) | Fx (eV/Å) | Fy (eV/Å) | Fz (eV/Å) | work (eV) |
| --- | --- | --- | --- | --- | --- | --- | --- | --- | --- | --- |
| C1 | -1.621 | 2.230 | 1.596 | -1.621 | 2.230 | 1.596 | -0.497 | -0.500 | -0.547 | 0.000 |
| C2 | -1.639 | 2.002 | 0.063 | -1.578 | 2.057 | 0.089 | 3.890 | 3.644 | 1.696 | 0.241 |
| C3 | -0.269 | 1.567 | -0.432 | -0.269 | 1.567 | -0.432 | -0.738 | -0.346 | -0.170 | 0.000 |
| N4 | 0.711 | 1.302 | 0.330 | 0.711 | 1.302 | 0.330 | -0.214 | 0.047 | 0.094 | 0.000 |
| C5 | 1.914 | 0.877 | -0.254 | 1.914 | 0.877 | -0.254 | 0.046 | 0.112 | -0.019 | 0.000 |
| O6 | 2.614 | 1.597 | -0.924 | 2.614 | 1.597 | -0.924 | 0.026 | -0.012 | -0.016 | 0.000 |
| C7 | 2.283 | -0.555 | 0.096 | 2.283 | -0.555 | 0.096 | -0.035 | 0.018 | -0.021 | 0.000 |
| C8 | 1.227 | -1.513 | -0.357 | 1.227 | -1.513 | -0.357 | -0.026 | -0.029 | 0.009 | 0.000 |
| C9 | 0.310 | -2.184 | 0.403 | 0.310 | -2.184 | 0.403 | 0.024 | 0.022 | 0.002 | 0.000 |
| C10 | -0.604 | -2.950 | -0.373 | -0.604 | -2.950 | -0.373 | 0.009 | 0.008 | 0.005 | 0.000 |
| C11 | -0.367 | -2.839 | -1.712 | -0.367 | -2.839 | -1.712 | -0.012 | -0.012 | -0.002 | 0.000 |
| S12 | 0.966 | -1.812 | -2.033 | 0.966 | -1.812 | -2.033 | 0.009 | 0.012 | -0.008 | 0.000 |
| H13 | -2.594 | 2.605 | 1.908 | -2.594 | 2.605 | 1.908 | -0.006 | 0.007 | 0.096 | 0.000 |
| H14 | -0.856 | 2.928 | 1.928 | -0.856 | 2.928 | 1.928 | 0.015 | -0.011 | -0.293 | 0.000 |
| H15 | -1.438 | 1.282 | 2.099 | -1.438 | 1.282 | 2.099 | -0.008 | 0.018 | 0.082 | 0.000 |
| H16 | -2.348 | 1.359 | -0.249 | -2.348 | 1.359 | -0.249 | -2.422 | -2.192 | -1.026 | 0.000 |
| H17 | -1.798 | 2.999 | -0.421 | -1.798 | 2.999 | -0.421 | -0.163 | -0.798 | 0.141 | 0.000 |
| H18 | -0.186 | 1.437 | -1.515 | -0.186 | 1.437 | -1.515 | 0.107 | 0.019 | -0.037 | 0.000 |
| H19 | 3.250 | -0.763 | -0.358 | 3.250 | -0.763 | -0.358 | 0.001 | 0.004 | -0.006 | 0.000 |
| H20 | 2.377 | -0.630 | 1.179 | 2.377 | -0.630 | 1.179 | 0.002 | 0.001 | 0.026 | 0.000 |
| H21 | 0.292 | -2.121 | 1.481 | 0.292 | -2.121 | 1.481 | -0.004 | -0.003 | -0.005 | 0.000 |
| H22 | -1.393 | -3.556 | 0.043 | -1.393 | -3.556 | 0.043 | -0.008 | -0.009 | 0.003 | 0.000 |
| H23 | -0.892 | -3.315 | -2.522 | -0.892 | -3.315 | -2.522 | 0.002 | 0.000 | -0.006 | 0.000 |

Sum of the work: 0.241 eV. Energy above the relaxed shape: 0.229 eV

CO[C@@](N)(O)CS(C)(=O)=O

| atom | x (Å) | y (Å) | z (Å) | x0 (Å) | y0 (Å) | z0 (Å) | Fx (eV/Å) | Fy (eV/Å) | Fz (eV/Å) | work (eV) |
| --- | --- | --- | --- | --- | --- | --- | --- | --- | --- | --- |
| C1 | 2.165 | 0.848 | -1.218 | 2.046 | 0.772 | -1.172 | -2.145 | 2.559 | 3.927 | 0.121 |
| O2 | 1.176 | 0.339 | -0.274 | 1.118 | 0.168 | -0.274 | 2.232 | -4.539 | 1.458 | 0.323 |
| C3 | -0.006 | 1.011 | 0.211 | 0.078 | 1.015 | 0.144 | 4.869 | -5.183 | -0.877 | 0.224 |
| N4 | 0.553 | 2.023 | 0.879 | 0.618 | 2.125 | 0.879 | 0.259 | 5.928 | 5.725 | 0.311 |
| O5 | -0.515 | 1.376 | -0.865 | -0.618 | 1.587 | -0.911 | -5.598 | 4.715 | -6.864 | 0.944 |
| C6 | -0.790 | 0.001 | 0.965 | -0.828 | 0.117 | 1.001 | -1.305 | 2.867 | 3.327 | 0.251 |
| S7 | -1.698 | -1.214 | 0.223 | -1.608 | -1.248 | 0.161 | 10.057 | 0.519 | -12.343 | 0.826 |
| C8 | -0.372 | -2.484 | -0.060 | -0.370 | -2.488 | -0.020 | -2.948 | -0.749 | 3.290 | 0.064 |
| O9 | -2.471 | -1.797 | 1.108 | -2.623 | -1.758 | 1.033 | -8.317 | -3.869 | 7.358 | 0.281 |
| O10 | -1.985 | -0.848 | -1.221 | -1.976 | -0.792 | -1.158 | -0.849 | 0.086 | 3.772 | 0.117 |
| H11 | 1.501 | 1.024 | -2.050 | 1.551 | 1.063 | -2.096 | 1.013 | 1.136 | -0.859 | 0.067 |
| H12 | 2.727 | 1.660 | -0.559 | 2.508 | 1.647 | -0.720 | -1.206 | -0.686 | -2.367 | 0.327 |
| H13 | 2.880 | 0.109 | -1.356 | 2.796 | 0.015 | -1.376 | 0.836 | -1.686 | -0.444 | 0.049 |
| H14 | -0.100 | 2.801 | 1.129 | -0.082 | 2.844 | 0.992 | 0.288 | -0.725 | -0.980 | 0.054 |
| H15 | 0.920 | 1.870 | 1.864 | 0.969 | 1.839 | 1.781 | -0.241 | -0.808 | -2.016 | 0.090 |
| H16 | -1.275 | 0.991 | -1.378 | -1.162 | 0.891 | -1.311 | 1.194 | -0.419 | 1.821 | 0.149 |
| H17 | -1.610 | 0.718 | 1.265 | -1.671 | 0.699 | 1.371 | 0.210 | -0.753 | 0.368 | 0.020 |
| H18 | -0.322 | -0.319 | 1.940 | -0.278 | -0.296 | 1.846 | -0.448 | -0.047 | -1.318 | 0.052 |
| H19 | -0.067 | -2.831 | 0.960 | -0.052 | -2.810 | 0.968 | -0.061 | 0.481 | -0.728 | 0.002 |
| H20 | 0.421 | -2.116 | -0.573 | 0.453 | -2.083 | -0.596 | 2.117 | 1.044 | -1.727 | 0.071 |
| H21 | -0.894 | -3.340 | -0.475 | -0.865 | -3.306 | -0.541 | 0.041 | 0.130 | -0.526 | 0.020 |

Sum of the work: 4.363 eV. Energy above the relaxed shape: 4.398 eV

C#C[C@H]1CC[C@@H](c2ccncc2)CC1

| atom | x (Å) | y (Å) | z (Å) | x0 (Å) | y0 (Å) | z0 (Å) | Fx (eV/Å) | Fy (eV/Å) | Fz (eV/Å) | work (eV) |
| --- | --- | --- | --- | --- | --- | --- | --- | --- | --- | --- |
| C1 | 2.578 | 0.570 | -2.663 | 2.625 | 0.624 | -2.742 | 4.917 | 11.033 | -5.746 | 0.640 |
| C2 | 2.204 | -0.437 | -2.317 | 2.128 | -0.367 | -2.266 | -4.697 | -7.405 | 4.503 | 0.034 |
| C3 | 1.461 | -1.489 | -1.656 | 1.511 | -1.555 | -1.670 | -0.234 | -3.277 | 0.076 | 0.102 |
| C4 | 1.724 | -1.667 | -0.115 | 1.820 | -1.639 | -0.168 | 3.076 | 5.498 | -4.273 | 0.338 |
| C5 | 1.126 | -0.541 | 0.622 | 1.148 | -0.513 | 0.606 | 0.256 | 0.951 | 2.166 | -0.001 |
| C6 | -0.362 | -0.486 | 0.371 | -0.368 | -0.508 | 0.382 | -2.675 | -0.890 | -0.081 | 0.017 |
| C7 | -1.085 | 0.657 | 1.067 | -1.042 | 0.603 | 1.141 | -0.857 | -6.411 | 3.074 | 0.268 |
| C8 | -0.726 | 1.892 | 0.982 | -0.706 | 1.940 | 0.934 | 3.192 | 8.213 | -3.396 | 0.311 |
| C9 | -1.330 | 3.025 | 1.604 | -1.366 | 2.928 | 1.652 | -3.267 | -11.319 | 3.674 | 0.696 |
| N10 | -2.264 | 2.728 | 2.617 | -2.325 | 2.684 | 2.551 | 0.335 | -0.715 | -0.349 | 0.017 |
| C11 | -2.559 | 1.412 | 2.930 | -2.644 | 1.404 | 2.745 | 4.368 | -0.117 | -6.079 | 0.377 |
| C12 | -1.966 | 0.294 | 2.098 | -2.040 | 0.345 | 2.075 | -1.294 | 5.154 | 1.488 | 0.162 |
| C13 | -0.853 | -0.382 | -1.083 | -0.685 | -0.427 | -1.116 | 13.296 | -2.708 | 0.526 | 1.169 |
| C14 | -0.076 | -1.598 | -1.883 | -0.009 | -1.552 | -1.888 | 1.138 | 2.145 | 6.179 | 0.072 |
| H15 | 2.997 | 1.438 | -3.304 | 3.071 | 1.486 | -3.174 | -0.969 | -2.024 | 1.871 | 0.037 |
| H16 | 1.896 | -2.343 | -2.228 | 1.935 | -2.431 | -2.165 | -0.439 | -0.294 | 0.847 | 0.031 |
| H17 | 2.788 | -1.625 | 0.008 | 2.898 | -1.615 | -0.012 | 0.764 | -0.016 | 0.193 | 0.040 |
| H18 | 1.428 | -2.451 | 0.343 | 1.457 | -2.603 | 0.198 | -2.341 | -6.032 | 1.983 | 0.281 |
| H19 | 1.396 | -0.751 | 1.789 | 1.361 | -0.608 | 1.672 | -0.938 | 1.043 | -2.571 | 0.241 |
| H20 | 1.552 | 0.405 | 0.265 | 1.564 | 0.444 | 0.281 | 0.205 | -0.051 | 0.509 | 0.004 |
| H21 | -0.787 | -1.509 | 0.676 | -0.766 | -1.457 | 0.757 | 0.337 | 1.475 | 0.264 | 0.053 |
| H22 | 0.086 | 2.208 | 0.177 | 0.058 | 2.219 | 0.221 | -1.546 | -0.859 | 1.589 | 0.052 |
| H23 | -1.156 | 3.939 | 1.502 | -1.113 | 3.969 | 1.501 | 1.728 | 7.414 | -1.253 | 0.149 |
| H24 | -3.337 | 1.141 | 3.515 | -3.422 | 1.214 | 3.474 | -2.067 | -0.094 | 2.318 | 0.037 |
| H25 | -2.340 | -0.656 | 2.266 | -2.350 | -0.670 | 2.284 | -0.315 | -1.857 | 0.219 | 0.017 |
| H26 | -1.732 | -0.480 | -1.264 | -1.765 | -0.466 | -1.265 | -10.609 | -0.630 | -1.487 | 0.171 |
| H27 | -0.352 | 0.401 | -1.554 | -0.343 | 0.535 | -1.503 | 0.029 | 2.053 | -0.669 | 0.121 |
| H28 | -0.424 | -2.549 | -1.549 | -0.400 | -2.515 | -1.550 | 0.004 | -0.775 | 0.964 | -0.014 |
| H29 | -0.250 | -1.662 | -2.822 | -0.229 | -1.466 | -2.952 | -1.395 | 0.496 | -6.541 | 0.459 |

Sum of the work: 5.882 eV. Energy above the relaxed shape: 5.706 eV